**Conformers, calculated (isolated molecules, atoms numbered as in the SMILES, hydrogens last, ±0.4 kJ/mol)**

NCC/C=N/CC1CC1

{"conformer": "1", "shape": "H10-N1-C2-C3 71°; N1-C2-C3-C4 -67°; C2-C3-C4-N5 -2°; C4-N5-C6-C7 -118°; N5-C6-C7-C8 84°", "delta_e_kj_per_mol": 0.00}
{"conformer": "2", "shape": "H10-N1-C2-C3 -51°; N1-C2-C3-C4 70°; C2-C3-C4-N5 -105°; C4-N5-C6-C7 -114°; N5-C6-C7-C8 82°", "delta_e_kj_per_mol": 6.68}
{"conformer": "3", "shape": "H10-N1-C2-C3 68°; N1-C2-C3-C4 177°; C2-C3-C4-N5 -2°; C4-N5-C6-C7 -116°; N5-C6-C7-C8 84°", "delta_e_kj_per_mol": 7.20}
{"conformer": "4", "shape": "H10-N1-C2-C3 -66°; N1-C2-C3-C4 -67°; C2-C3-C4-N5 91°; C4-N5-C6-C7 108°; N5-C6-C7-C8 149°", "delta_e_kj_per_mol": 7.20}
{"conformer": "5", "shape": "H10-N1-C2-C3 -55°; N1-C2-C3-C4 65°; C2-C3-C4-N5 -108°; C4-N5-C6-C7 116°; N5-C6-C7-C8 79°", "delta_e_kj_per_mol": 8.02}

NCC/C=N\CC1CC1

{"conformer": "1", "shape": "H10-N1-C2-C3 -65°; N1-C2-C3-C4 67°; C2-C3-C4-N5 -106°; C4-N5-C6-C7 -108°; N5-C6-C7-C8 88°", "delta_e_kj_per_mol": 0.00}
{"conformer": "2", "shape": "H10-N1-C2-C3 60°; N1-C2-C3-C4 65°; C2-C3-C4-N5 -108°; C4-N5-C6-C7 -109°; N5-C6-C7-C8 88°", "delta_e_kj_per_mol": 1.67}
{"conformer": "3", "shape": "H10-N1-C2-C3 -56°; N1-C2-C3-C4 64°; C2-C3-C4-N5 -131°; C4-N5-C6-C7 111°; N5-C6-C7-C8 -163°", "delta_e_kj_per_mol": 2.09}
{"conformer": "4", "shape": "H10-N1-C2-C3 61°; N1-C2-C3-C4 65°; C2-C3-C4-N5 -111°; C4-N5-C6-C7 -88°; N5-C6-C7-C8 -148°", "delta_e_kj_per_mol": 2.85}
{"conformer": "5", "shape": "H10-N1-C2-C3 -178°; N1-C2-C3-C4 -180°; C2-C3-C4-N5 -102°; C4-N5-C6-C7 174°; N5-C6-C7-C8 -35°", "delta_e_kj_per_mol": 3.74}

NS(=O)(=O)[C@H]1CC[C@H]([N+](=O)[O-])C1

{"conformer": "1", "shape": "H13-N1-S2-O3 -1°; N1-S2-C5-C6 65°; C7-C8-N9-O10 -90°", "delta_e_kj_per_mol": 0.00}
{"conformer": "2", "shape": "H13-N1-S2-O3 3°; N1-S2-C5-C6 -177°; C7-C8-N9-O10 -92°", "delta_e_kj_per_mol": 0.12}
{"conformer": "3", "shape": "H13-N1-S2-O3 -7°; N1-S2-C5-C6 -55°; C7-C8-N9-O10 -90°", "delta_e_kj_per_mol": 3.42}
{"conformer": "4", "shape": "H13-N1-S2-O3 2°; N1-S2-C5-C6 -180°; C7-C8-N9-O10 115°", "delta_e_kj_per_mol": 5.38}
{"conformer": "5", "shape": "H13-N1-S2-O3 -132°; N1-S2-C5-C6 64°; C7-C8-N9-O10 -65°", "delta_e_kj_per_mol": 6.33}

CCO[C@H](Cc1cc2ccccc2[nH]1)[C@H]1SCC[C@H]1[C@H](C)O

{"conformer": "1", "shape": "C1-C2-O3-C4 -173°; C2-O3-C4-C5 -79°; O3-C4-C5-C6 -64°; C4-C5-C6-C7 80°; O3-C4-C15-S16 168°; hydrogen bond O22-H···O3 1.93 Å", "delta_e_kj_per_mol": 0.00}
{"conformer": "2", "shape": "C1-C2-O3-C4 -178°; C2-O3-C4-C5 -76°; O3-C4-C5-C6 -68°; C4-C5-C6-C7 -127°; O3-C4-C15-S16 180°; hydrogen bond N14-H···O3 2.20 Å; hydrogen bond O22-H···O3 1.83 Å", "delta_e_kj_per_mol": 5.72}
{"conformer": "3", "shape": "C1-C2-O3-C4 -171°; C2-O3-C4-C5 -77°; O3-C4-C5-C6 -64°; C4-C5-C6-C7 -130°; O3-C4-C15-S16 177°; hydrogen bond N14-H···O3 2.17 Å", "delta_e_kj_per_mol": 13.84}
{"conformer": "4", "shape": "C1-C2-O3-C4 176°; C2-O3-C4-C5 -87°; O3-C4-C5-C6 -69°; C4-C5-C6-C7 -128°; O3-C4-C15-S16 176°; hydrogen bond N14-H···O3 2.16 Å", "delta_e_kj_per_mol": 15.47}
{"conformer": "5", "shape": "C1-C2-O3-C4 -71°; C2-O3-C4-C5 -124°; O3-C4-C5-C6 61°; C4-C5-C6-C7 112°; O3-C4-C15-S16 63°", "delta_e_kj_per_mol": 15.73}

CCO[C@H](Cc1cc2ccccc2[nH]1)[C@H]1SCC[C@H]1[C@@H](C)O

{"conformer": "1", "shape": "C1-C2-O3-C4 -174°; C2-O3-C4-C5 -81°; O3-C4-C5-C6 -65°; C4-C5-C6-C7 -129°; O3-C4-C15-S16 -177°; hydrogen bond N14-H···O3 2.19 Å", "delta_e_kj_per_mol": 0.00}
{"conformer": "2", "shape": "C1-C2-O3-C4 178°; C2-O3-C4-C5 -89°; O3-C4-C5-C6 -69°; C4-C5-C6-C7 -123°; O3-C4-C15-S16 175°; hydrogen bond N14-H···O3 2.22 Å", "delta_e_kj_per_mol": 6.04}
{"conformer": "3", "shape": "C1-C2-O3-C4 -67°; C2-O3-C4-C5 -68°; O3-C4-C5-C6 -64°; C4-C5-C6-C7 -131°; O3-C4-C15-S16 -178°; hydrogen bond N14-H···O3 2.18 Å", "delta_e_kj_per_mol": 7.89}
{"conformer": "4", "shape": "C1-C2-O3-C4 178°; C2-O3-C4-C5 -96°; O3-C4-C5-C6 177°; C4-C5-C6-C7 -68°; O3-C4-C15-S16 -64°; hydrogen bond O22-H···O3 1.98 Å", "delta_e_kj_per_mol": 15.12}
{"conformer": "5", "shape": "C1-C2-O3-C4 -166°; C2-O3-C4-C5 -77°; O3-C4-C5-C6 -63°; C4-C5-C6-C7 81°; O3-C4-C15-S16 169°", "delta_e_kj_per_mol": 16.55}

O=CCBCc1ccccc1

{"conformer": "1", "shape": "O1-C2-C3-B4 78°; C2-C3-B4-C5 -28°; C3-B4-C5-C6 -94°; B4-C5-C6-C7 -87°", "delta_e_kj_per_mol": 0.00}
{"conformer": "2", "shape": "O1-C2-C3-B4 116°; C2-C3-B4-C5 -156°; C3-B4-C5-C6 -9°; B4-C5-C6-C7 88°", "delta_e_kj_per_mol": 0.61}
{"conformer": "3", "shape": "O1-C2-C3-B4 -91°; C2-C3-B4-C5 -123°; C3-B4-C5-C6 86°; B4-C5-C6-C7 -96°", "delta_e_kj_per_mol": 2.37}
{"conformer": "4", "shape": "O1-C2-C3-B4 102°; C2-C3-B4-C5 166°; C3-B4-C5-C6 -95°; B4-C5-C6-C7 -83°", "delta_e_kj_per_mol": 3.51}
{"conformer": "5", "shape": "O1-C2-C3-B4 -97°; C2-C3-B4-C5 -57°; C3-B4-C5-C6 6°; B4-C5-C6-C7 -76°", "delta_e_kj_per_mol": 4.91}